Computed bond dissociation enthalpies (isolated molecules, 298.15 K, some bonds left out, from a machine-learned potential, ±1.9 kJ/mol)

**COC1CC1Br**

bond: radicals formed, bond dissociation enthalpy (kJ/mol)
C-H: COC1[CH]C1Br + [H] (hydrogen atom), 453.8
C-H: COC1C[C]1Br + [H] (hydrogen atom), 443.7
C-H: CO[C]1CC1Br + [H] (hydrogen atom), 427.6
C-H: [CH2]OC1CC1Br + [H] (hydrogen atom), 407.0
C-O: C[O] (methoxy radical) + BrC1[CH]C1, 390.3
C-Br: COC1[CH]C1 + [Br] (bromine atom), 325.4
C-O: [CH3] (methyl radical) + [O]C1CC1Br, 303.8

**N#CC1SSCC1F**

C-F: N#CC1[CH]CSS1 + [F] (fluorine atom), 462.7
C-C: [C]#N + FC1[CH]SSC1, 441.5
C-H: N#CC1SSC[C]1F + [H] (hydrogen atom), 414.7
C-H: N#CC1SS[CH]C1F + [H] (hydrogen atom), 380.8
C-H: N#C[C]1SSCC1F + [H] (hydrogen atom), 347.5

**CC(=S)C(N)=O**

N-H: CC(=S)C([NH])=O + [H] (hydrogen atom), 477.8
C-C: [CH3] (methyl radical) + NC(=O)[C]=S, 366.0
C-H: [CH2]C(=S)C(N)=O + [H] (hydrogen atom), 344.7
C-C: C[C]=S + N[C]=O, 339.5

**Cc1ncc(C(F)F)o1**

C-H: Cc1n[c]c(C(F)F)o1 + [H] (hydrogen atom), 498.2
C-C: [CH3] (methyl radical) + FC(F)c1cn[c]o1, 480.6
C-C: Cc1nc[c]o1 + F[CH]F, 471.3
C-F: Cc1ncc([CH]F)o1 + [F] (fluorine atom), 443.3
C-H: Cc1ncc([C](F)F)o1 + [H] (hydrogen atom), 397.3
C-H: [CH2]c1ncc(C(F)F)o1 + [H] (hydrogen atom), 380.5

**CSCCC(C)C#N**

C-C: C[CH]CCSC + [C]#N, 503.0
C-H: [CH2]C(C#N)CCSC + [H] (hydrogen atom), 430.4
C-H: CSC[CH]C(C)C#N + [H] (hydrogen atom), 415.5
C-H: [CH2]SCCC(C)C#N + [H] (hydrogen atom), 390.4
C-H: CS[CH]CC(C)C#N + [H] (hydrogen atom), 386.9
C-H: CSCC[C](C)C#N + [H] (hydrogen atom), 378.0
C-C: [CH2]SC + [CH2]C(C)C#N, 350.4
C-C: CSCC[CH]C#N + [CH3] (methyl radical), 347.6
C-C: [CH2]CSC + C[CH]C#N, 338.8
C-S: [CH3] (methyl radical) + CC(C#N)CC[S], 307.2
C-S: C[S] + [CH2]CC(C)C#N, 306.7

**CN(C)COC(=N)CF**

C-F: [CH2]C(=N)OCN(C)C + [F] (fluorine atom), 441.2
N-H: CN(C)COC(=[N])CF + [H] (hydrogen atom), 426.3
C-O: CN(C)C[O] + N=[C]CF, 416.8
C-H: CN(C)[CH]OC(=N)CF + [H] (hydrogen atom), 403.3
C-H: CN(C)COC(=N)[CH]F + [H] (hydrogen atom), 393.4
C-H: [CH2]N(C)COC(=N)CF + [H] (hydrogen atom), 392.2
C-C: CN(C)CO[C]=N + [CH2]F, 390.6
C-N: C[N]C + [CH2]OC(=N)CF, 350.4
C-N: [CH3] (methyl radical) + C[N]COC(=N)CF, 341.3
C-O: [CH2]N(C)C + N=C([O])CF, 332.9